**Bond lengths and angles, calculated (gas phase, atoms numbered as in the SMILES, hydrogens last)**

CO[C@H]1CCCC[C@H](CCn2ccnn2)[C@@H]1CN

bond	length (Å)
C1-O2	1.407
O2-C3	1.424
C3-C4	1.531
C4-C5	1.528
C5-C6	1.532
C6-C7	1.530
C7-C8	1.537
C8-C9	1.532
C9-C10	1.522
C10-N11	1.453
N11:C12	1.350
C12:C13	1.372
C13:N14	1.359
N14:N15	1.305
C8-C16	1.542
C16-C17	1.532
C17-N18	1.470
C16-C3	1.535
N15:N11	1.343
C1-H19	1.095
C1-H20	1.086
C1-H21	1.094
C3-H22	1.101
C4-H23	1.090
C4-H24	1.091
C5-H25	1.092
C5-H26	1.092
C6-H27	1.091
C6-H28	1.092
C7-H29	1.093
C7-H30	1.091
C8-H31	1.092
C9-H32	1.090
C9-H33	1.092
C10-H34	1.090
C10-H35	1.088
C12-H36	1.075
C13-H37	1.074
C16-H38	1.097
C17-H39	1.088
C17-H40	1.093
N18-H41	1.014
N18-H42	1.012

angle	value (degrees)
C1-O2-C3	113.0
O2-C3-C4	110.0
O2-C3-C16	107.2
C4-C3-C16	112.3
C3-C4-C5	115.9
C4-C5-C6	115.1
C5-C6-C7	114.4
C6-C7-C8	115.4
C7-C8-C9	112.6
C7-C8-C16	114.8
C9-C8-C16	111.8
C8-C9-C10	114.2
C9-C10-N11	112.0
C10-N11-C12	129.3

CO[C@H]1CCCC[C@@H](CCn2ccnn2)[C@@H]1CN

bond	length (Å)
C1-O2	1.409
O2-C3	1.421
C3-C4	1.529
C4-C5	1.522
C5-C6	1.524
C6-C7	1.527
C7-C8	1.533
C8-C9	1.533
C9-C10	1.519
C10-N11	1.458
N11:C12	1.350
C12:C13	1.372
C13:N14	1.358
N14:N15	1.307
C8-C16	1.550
C16-C17	1.528
C17-N18	1.466
C16-C3	1.531
N15:N11	1.340
C1-H19	1.086
C1-H20	1.093
C1-H21	1.095
C3-H22	1.101
C4-H23	1.092
C4-H24	1.092
C5-H25	1.092
C5-H26	1.093
C6-H27	1.094
C6-H28	1.092
C7-H29	1.092
C7-H30	1.092
C8-H31	1.097
C9-H32	1.091
C9-H33	1.090
C10-H34	1.089
C10-H35	1.090
C12-H36	1.074
C13-H37	1.074
C16-H38	1.093
C17-H39	1.092
C17-H40	1.095
N18-H41	1.012
N18-H42	1.013

angle	value (degrees)
C1-O2-C3	113.4
O2-C3-C4	113.0
O2-C3-C16	107.0
C4-C3-C16	116.5
C3-C4-C5	116.3
C4-C5-C6	115.2
C5-C6-C7	113.4
C6-C7-C8	117.1
C7-C8-C9	107.6
C7-C8-C16	117.6
C9-C8-C16	111.1
C8-C9-C10	114.7
C9-C10-N11	111.9
C10-N11-C12	128.2

CO[C@H]1CCCC[C@@](/N=C\c2ccncc2)(Nc2ccccc2)C1

bond	length (Å)
C1-O2	1.413
O2-C3	1.432
C3-C4	1.530
C4-C5	1.528
C5-C6	1.528
C6-C7	1.521
C7-C8	1.542
C8-N9	1.474
N9=C10	1.272
C10-C11	1.492
C11:C12	1.393
C12:C13	1.389
C13:N14	1.335
N14:C15	1.336
C15:C16	1.389
C8-N17	1.446
N17-C18	1.385
C18:C19	1.400
C19:C20	1.393
C20:C21	1.388
C21:C22	1.394
C22:C23	1.384
C8-C24	1.543
C24-C3	1.524
C16:C11	1.392
C23:C18	1.405
C1-H25	1.094
C1-H26	1.086
C1-H27	1.091
C3-H28	1.098
C4-H29	1.091
C4-H30	1.092
C5-H31	1.095
C5-H32	1.091
C6-H33	1.093
C6-H34	1.092
C7-H35	1.091
C7-H36	1.088
C10-H37	1.091
C12-H38	1.082
C13-H39	1.082
C15-H40	1.083
C16-H41	1.080
N17-H42	1.008
C19-H43	1.078
C20-H44	1.082
C21-H45	1.080
C22-H46	1.081
C23-H47	1.083
C24-H48	1.089
C24-H49	1.090

angle	value (degrees)
C1-O2-C3	113.4
O2-C3-C4	111.4
O2-C3-C24	106.1
C4-C3-C24	117.0
C3-C4-C5	115.0
C4-C5-C6	113.6
C5-C6-C7	116.2
C6-C7-C8	115.9
C7-C8-N9	104.3
C7-C8-N17	111.6
C7-C8-C24	109.3
N9-C8-N17	117.2
N9-C8-C24	104.9
N17-C8-C24	109.1